## Computed reaction energies (gas phase, 298.15 K, machine-learned potential, ±0.5 kcal/mol)

reaction	type	reaction enthalpy (kcal/mol)	Gibbs energy of reaction (kcal/mol)
CSC(C)CC#N + O -> CSC(C)CC(N)=O	addition of water to the C≡N bond	-17.4	-5.6
CSC(C)CC#N + ClCl -> CSC(C)C(Cl)C#N + Cl	chlorination of a saturated carbon	-23.8	-22.6